**Calculated reaction enthalpies from bond strengths (isolated molecules, 298.15 K, bond dissociation enthalpies in kJ/mol, from a machine-learned potential, ±2 kJ/mol)**

OCCC1CCCO1 + methane, C → CCC1CCCO1 + methanol, CO
Broken: C-C in OCCC1CCCO1 377.1, C-H in methane, C 438.0
Formed: C-C in CCC1CCCO1 381.2, C-H in methanol, CO 401.6
ΔH = 815.1 - 782.8 = 32.3 kJ/mol

NC(=O)C1C=CNC=C1 + hydrogen bromide, Br → NBr + O=CC1C=CNC=C1
Broken: N-C in NC(=O)C1C=CNC=C1 413.2, Br-H in hydrogen bromide, Br 364.7
Formed: N-Br in NBr 217.8, C-H in O=CC1C=CNC=C1 372.3
ΔH = 777.9 - 590.1 = 187.8 kJ/mol